## Tautomeric equilibria (calculated, isolated molecules, 298.15 K, ±1.7 kJ/mol)

tautomer A: tautomer B | ΔH (A to B) (kJ/mol) | ΔG (A to B) (kJ/mol) | B at equilibrium (%)
CNC(=O)C(N)C(F)F: CNC(O)C(=N)C(F)F | 110.6 | 113.2 | <1
CNC(=O)C(N)C(F)F: CN=C(O)C(N)C(F)F | 57.0 | 58.3 | <1
CNC(=O)C(N)C(F)F: CNC(O)C(N)=C(F)F | 152.3 | 154.4 | <1
CNC(=O)C(N)C(F)F: CNC(O)=C(N)C(F)F | 97.0 | 97.4 | <1